Calculated positions (Å), relaxed molecules. Atoms in the order of the SMILES, hydrogens last

**COC(=O)/C=C\C=C/c1ccc(C#N)cc1**

atom x y z
C1 4.818 3.165 -0.790
O2 3.574 2.671 -1.291
C3 2.832 2.010 -0.384
O4 3.185 1.847 0.760
C5 1.577 1.544 -1.005
C6 0.601 0.869 -0.369
C7 0.567 0.518 1.038
C8 -0.353 -0.289 1.604
C9 -1.409 -1.055 0.933
C10 -2.659 -1.173 1.553
C11 -3.688 -1.884 0.962
C12 -3.475 -2.515 -0.267
C13 -4.534 -3.259 -0.883
N14 -5.390 -3.860 -1.381
C15 -2.226 -2.434 -0.885
C16 -1.204 -1.714 -0.286
H17 5.432 2.345 -0.428
H18 4.647 3.864 0.024
H19 5.294 3.660 -1.628
H20 1.464 1.785 -2.052
H21 -0.262 0.593 -0.962
H22 1.310 0.977 1.672
H23 -0.334 -0.382 2.684
H24 -2.822 -0.688 2.506
H25 -4.653 -1.960 1.441
H26 -2.061 -2.946 -1.822
H27 -0.230 -1.688 -0.750

**CS[C@@H]1C(=O)NC(=O)[C@@H]1CC(C)=O**

atom x y z
C1 -0.382 2.975 1.024
S2 0.486 1.590 0.268
C3 -0.470 0.221 0.986
C4 -0.090 0.100 2.452
O5 -0.424 0.816 3.362
N6 0.762 -0.986 2.562
C7 0.912 -1.711 1.394
O8 1.656 -2.646 1.243
C9 -0.063 -1.132 0.384
C10 0.481 -1.141 -1.029
C11 -0.568 -0.717 -2.035
C12 -0.071 -0.385 -3.413
O13 -1.740 -0.660 -1.733
H14 -1.421 2.985 0.703
H15 0.114 3.875 0.668
H16 -0.322 2.921 2.106
H17 -1.528 0.437 0.867
H18 1.244 -1.217 3.417
H19 -0.946 -1.776 0.411
H20 1.363 -0.506 -1.129
H21 0.809 -2.154 -1.279
H22 0.537 0.519 -3.360
H23 -0.910 -0.224 -4.083
H24 0.567 -1.184 -3.789

**C=C[C@@H](N)C[C@@H](C=C)OC(F)(F)F**

atom x y z
C1 2.199 1.707 -2.475
C2 1.460 1.907 -1.385
C3 1.070 0.829 -0.417
N4 1.570 1.060 0.943
C5 -0.447 0.682 -0.352
C6 -0.883 -0.535 0.444
C7 -2.358 -0.565 0.677
C8 -2.905 -0.490 1.887
O9 -0.508 -1.688 -0.366
C10 0.008 -2.723 0.299
F11 1.183 -2.431 0.874
F12 -0.788 -3.171 1.276
F13 0.209 -3.711 -0.559
H14 2.561 0.719 -2.728
H15 2.459 2.517 -3.140
H16 1.107 2.908 -1.149
H17 1.494 -0.116 -0.760
H18 2.581 1.039 0.946
H19 1.302 1.988 1.253
H20 -0.877 1.570 0.119
H21 -0.861 0.611 -1.359
H22 -0.336 -0.568 1.385
H23 -2.978 -0.626 -0.210
H24 -2.289 -0.441 2.776
H25 -3.976 -0.477 2.020